Acidities (computed, isolated molecules, 298.15 K, from a machine-learned potential, ±0.02 eV)

CCCOC(=O)CC(C)C:

ion formed           atom  deprotonation enthalpy (eV)
CCCOC(=O)[CH-]C(C)C  C     16.047

CS(=O)C1CC=CCC1:

ion formed            atom  deprotonation enthalpy (eV)
[CH2-]S(=O)C1CC=CCC1  C     16.163
CS(=O)[C-]1CC=CCC1    C     16.359

O=[N+]([O-])C1COC(F)C1:

ion formed                 atom  deprotonation enthalpy (eV)
O=[N+]([O-])[C-]1COC(F)C1  C     15.033